Isomers (calculated, isolated molecules, 298.15 K, machine-learned potential, ±0.3 kcal/mol)

**C7H16N2O**

{"isomer": "CC[C@H]1CN(CN)CCO1", "delta_h_relative_to_the_lowest_isomer_listed_kcal_per_mol": 0.0}
{"isomer": "CCN1CCO[C@H](CN)C1", "delta_h_relative_to_the_lowest_isomer_listed_kcal_per_mol": 2.6}
{"isomer": "CC(C)[C@H]1CN(N)CCO1", "delta_h_relative_to_the_lowest_isomer_listed_kcal_per_mol": 19.3}
{"isomer": "CC(C)N1CCN(O)CC1", "delta_h_relative_to_the_lowest_isomer_listed_kcal_per_mol": 28.8}

**C10H10O3**

{"isomer": "O=C1O[C@H](O)C[C@H]1c1ccccc1", "delta_h_relative_to_the_lowest_isomer_listed_kcal_per_mol": 0.0}
{"isomer": "O=C1O[C@H](O)C[C@@H]1c1ccccc1", "delta_h_relative_to_the_lowest_isomer_listed_kcal_per_mol": 1.2}